**Conformers, calculated (gas phase, atoms numbered as in the SMILES, hydrogens last, machine-learned potential, ±0.1 kcal/mol)**

CO[C@@H](C[C@@]12CCCC[C@@H]1OCCC2)[C@@H](S)C1CCCC1

{"conformer": "1", "shape": "C1-O2-C3-C4 155°; O2-C3-C4-C5 -87°; C3-C4-C5-C6 51°; O2-C3-C15-S16 161°; C3-C15-S16-H44 75°", "energy_above_the_lowest_kcal_per_mol": 0.00}
{"conformer": "2", "shape": "C1-O2-C3-C4 89°; O2-C3-C4-C5 46°; C3-C4-C5-C6 -84°; O2-C3-C15-S16 54°; C3-C15-S16-H44 139°; C4 on C5 equatorial; C14 on C5 axial; O11 on C10 equatorial; C4 on C5 axial; C6 on C5 equatorial; C9 on C10 axial", "energy_above_the_lowest_kcal_per_mol": 1.13}
{"conformer": "3", "shape": "C1-O2-C3-C4 -71°; O2-C3-C4-C5 -63°; C3-C4-C5-C6 180°; O2-C3-C15-S16 52°; C3-C15-S16-H44 -22°", "energy_above_the_lowest_kcal_per_mol": 3.27}
{"conformer": "4", "shape": "C1-O2-C3-C4 156°; O2-C3-C4-C5 -87°; C3-C4-C5-C6 55°; O2-C3-C15-S16 165°; C3-C15-S16-H44 -167°", "energy_above_the_lowest_kcal_per_mol": 3.65}
{"conformer": "5", "shape": "C1-O2-C3-C4 83°; O2-C3-C4-C5 -169°; C3-C4-C5-C6 42°; O2-C3-C15-S16 -67°; C3-C15-S16-H44 55°", "energy_above_the_lowest_kcal_per_mol": 3.81}

CO[C@@H](C[C@@]12CCCC[C@@H]1OCCC2)[C@H](S)C1CCCC1

{"conformer": "1", "shape": "C1-O2-C3-C4 89°; O2-C3-C4-C5 -171°; C3-C4-C5-C6 39°; O2-C3-C15-S16 58°; C3-C15-S16-H44 139°; C4 on C5 axial; C14 on C5 equatorial; O11 on C10 axial; C4 on C5 equatorial; C6 on C5 axial; C9 on C10 equatorial", "energy_above_the_lowest_kcal_per_mol": 0.00}
{"conformer": "2", "shape": "C1-O2-C3-C4 174°; O2-C3-C4-C5 -58°; C3-C4-C5-C6 -35°; O2-C3-C15-S16 -52°; C3-C15-S16-H44 179°; C4 on C5 equatorial; C14 on C5 axial; O11 on C10 equatorial; C4 on C5 axial; C6 on C5 equatorial; C9 on C10 axial", "energy_above_the_lowest_kcal_per_mol": 0.92}
{"conformer": "3", "shape": "C1-O2-C3-C4 163°; O2-C3-C4-C5 -56°; C3-C4-C5-C6 -36°; O2-C3-C15-S16 -56°; C3-C15-S16-H44 44°; C4 on C5 equatorial; C14 on C5 axial; O11 on C10 equatorial; C4 on C5 axial; C6 on C5 equatorial; C9 on C10 axial", "energy_above_the_lowest_kcal_per_mol": 2.53}
{"conformer": "4", "shape": "C1-O2-C3-C4 138°; O2-C3-C4-C5 -71°; C3-C4-C5-C6 72°; O2-C3-C15-S16 166°; C3-C15-S16-H44 -75°; C4 on C5 equatorial; C14 on C5 axial; O11 on C10 equatorial; C4 on C5 axial; C6 on C5 equatorial; C9 on C10 axial", "energy_above_the_lowest_kcal_per_mol": 2.68}
{"conformer": "5", "shape": "C1-O2-C3-C4 155°; O2-C3-C4-C5 -55°; C3-C4-C5-C6 81°; O2-C3-C15-S16 -59°; C3-C15-S16-H44 -87°; C4 on C5 equatorial; C14 on C5 axial; O11 on C10 equatorial; C4 on C5 axial; C6 on C5 equatorial; C9 on C10 axial", "energy_above_the_lowest_kcal_per_mol": 2.85}

CO[C@@H](C[C@@]12CCCC[C@H]1OCCC2)[C@@H](S)C1CCCC1

{"conformer": "1", "shape": "C1-O2-C3-C4 127°; O2-C3-C4-C5 -69°; C3-C4-C5-C6 76°; O2-C3-C15-S16 -61°; C3-C15-S16-H44 49°; C4 on C5 axial; C14 on C5 equatorial; O11 on C10 equatorial; C4 on C5 axial; C6 on C5 equatorial; C9 on C10 equatorial", "energy_above_the_lowest_kcal_per_mol": 0.00}
{"conformer": "2", "shape": "C1-O2-C3-C4 -64°; O2-C3-C4-C5 -124°; C3-C4-C5-C6 67°; O2-C3-C15-S16 -79°; C3-C15-S16-H44 -66°; C4 on C5 axial; C14 on C5 equatorial; O11 on C10 equatorial; C4 on C5 axial; C6 on C5 equatorial; C9 on C10 equatorial", "energy_above_the_lowest_kcal_per_mol": 3.57}
{"conformer": "3", "shape": "C1-O2-C3-C4 158°; O2-C3-C4-C5 -65°; C3-C4-C5-C6 82°; O2-C3-C15-S16 159°; C3-C15-S16-H44 75°", "energy_above_the_lowest_kcal_per_mol": 4.41}
{"conformer": "4", "shape": "C1-O2-C3-C4 137°; O2-C3-C4-C5 -84°; C3-C4-C5-C6 -149°; O2-C3-C15-S16 33°; C3-C15-S16-H44 159°; C4 on C5 axial; C14 on C5 equatorial; O11 on C10 equatorial; C4 on C5 axial; C6 on C5 equatorial; C9 on C10 equatorial", "energy_above_the_lowest_kcal_per_mol": 5.41}
{"conformer": "5", "shape": "C1-O2-C3-C4 126°; O2-C3-C4-C5 -71°; C3-C4-C5-C6 78°; O2-C3-C15-S16 -59°; C3-C15-S16-H44 54°", "energy_above_the_lowest_kcal_per_mol": 5.57}

C#C[C@@]1(O[C@@H](C)C(=O)OCSC)C[C@@H](SC)NC[C@H]1C(=O)O

{"conformer": "1", "shape": "C2-C3-O4-C5 37°; C3-O4-C5-C6 150°; O4-C5-C7-O8 168°; C5-C7-O9-C10 -174°; C7-O9-C10-S11 -160°; C2 on C3 axial; O4 on C3 equatorial; S15 on C14 axial; C20 on C19 equatorial", "energy_above_the_lowest_kcal_per_mol": 0.00}
{"conformer": "2", "shape": "C2-C3-O4-C5 -45°; C3-O4-C5-C6 144°; O4-C5-C7-O8 -2°; C5-C7-O9-C10 -178°; C7-O9-C10-S11 -94°; C2 on C3 axial; O4 on C3 equatorial; S15 on C14 axial; C20 on C19 equatorial", "energy_above_the_lowest_kcal_per_mol": 3.61}
{"conformer": "3", "shape": "C2-C3-O4-C5 30°; C3-O4-C5-C6 157°; O4-C5-C7-O8 -26°; C5-C7-O9-C10 178°; C7-O9-C10-S11 170°; C2 on C3 axial; O4 on C3 equatorial; S15 on C14 axial; C20 on C19 equatorial", "energy_above_the_lowest_kcal_per_mol": 5.00}
{"conformer": "4", "shape": "C2-C3-O4-C5 41°; C3-O4-C5-C6 155°; O4-C5-C7-O8 159°; C5-C7-O9-C10 -179°; C7-O9-C10-S11 -174°", "energy_above_the_lowest_kcal_per_mol": 5.23}
{"conformer": "5", "shape": "C2-C3-O4-C5 -56°; C3-O4-C5-C6 134°; O4-C5-C7-O8 -11°; C5-C7-O9-C10 -175°; C7-O9-C10-S11 -178°; C2 on C3 axial; O4 on C3 equatorial; S15 on C14 axial; C20 on C19 equatorial", "energy_above_the_lowest_kcal_per_mol": 9.38}

C#C[C@@]1(O[C@H](C)C(=O)OCSC)C[C@@H](SC)NC[C@H]1C(=O)O

{"conformer": "1", "shape": "C2-C3-O4-C5 57°; C3-O4-C5-C6 -136°; O4-C5-C7-O8 -144°; C5-C7-O9-C10 175°; C7-O9-C10-S11 93°; C2 on C3 equatorial; O4 on C3 axial; S15 on C14 equatorial; C20 on C19 axial", "energy_above_the_lowest_kcal_per_mol": 0.00}
{"conformer": "2", "shape": "C2-C3-O4-C5 45°; C3-O4-C5-C6 -111°; O4-C5-C7-O8 135°; C5-C7-O9-C10 -174°; C7-O9-C10-S11 84°; C2 on C3 equatorial; O4 on C3 axial; S15 on C14 equatorial; C20 on C19 axial", "energy_above_the_lowest_kcal_per_mol": 0.46}
{"conformer": "3", "shape": "C2-C3-O4-C5 60°; C3-O4-C5-C6 -150°; O4-C5-C7-O8 48°; C5-C7-O9-C10 178°; C7-O9-C10-S11 -180°; C2 on C3 equatorial; O4 on C3 axial; S15 on C14 equatorial; C20 on C19 axial", "energy_above_the_lowest_kcal_per_mol": 0.69}
{"conformer": "4", "shape": "C2-C3-O4-C5 -40°; C3-O4-C5-C6 -152°; O4-C5-C7-O8 25°; C5-C7-O9-C10 -171°; C7-O9-C10-S11 85°; C2 on C3 equatorial; O4 on C3 axial; S15 on C14 equatorial; C20 on C19 axial", "energy_above_the_lowest_kcal_per_mol": 2.54}
{"conformer": "5", "shape": "C2-C3-O4-C5 -36°; C3-O4-C5-C6 -153°; O4-C5-C7-O8 23°; C5-C7-O9-C10 -172°; C7-O9-C10-S11 83°; C2 on C3 equatorial; O4 on C3 axial; S15 on C14 equatorial; C20 on C19 axial", "energy_above_the_lowest_kcal_per_mol": 2.54}

O=C(O)CSCS

{"conformer": "1", "shape": "O1-C2-O3-H8 -1°; O1-C2-C4-S5 83°; C2-C4-S5-C6 -63°; C4-S5-C6-S7 -55°; S5-C6-S7-H13 89°", "energy_above_the_lowest_kcal_per_mol": 0.00}
{"conformer": "2", "shape": "O1-C2-O3-H8 -1°; O1-C2-C4-S5 -20°; C2-C4-S5-C6 69°; C4-S5-C6-S7 58°; S5-C6-S7-H13 59°", "energy_above_the_lowest_kcal_per_mol": 0.49}
{"conformer": "3", "shape": "O1-C2-O3-H8 0°; O1-C2-C4-S5 -25°; C2-C4-S5-C6 -86°; C4-S5-C6-S7 56°; S5-C6-S7-H13 50°", "energy_above_the_lowest_kcal_per_mol": 2.32}
{"conformer": "4", "shape": "O1-C2-O3-H8 0°; O1-C2-C4-S5 2°; C2-C4-S5-C6 -176°; C4-S5-C6-S7 64°; S5-C6-S7-H13 56°", "energy_above_the_lowest_kcal_per_mol": 2.48}